Calculated positions (Å), a relaxed molecule. Atoms in no particular order

atom x y z
C1 0.589 -0.733 0.152
O2 -0.385 1.249 -1.644
O3 0.403 3.163 -0.962
C4 -0.154 1.559 0.691
O5 1.721 -0.309 0.131
H6 -0.411 -2.616 0.332
H7 -0.612 -0.143 1.830
N8 -0.022 2.045 -0.787
H9 -0.430 -1.904 -1.278
C10 -0.519 0.111 0.774
C11 0.189 -2.068 -0.394
O12 0.027 2.349 1.546
H13 -1.469 -0.067 0.276
H14 1.072 -2.638 -0.665

Bonds of each atom but hydrogen, with their lengths:
C1: O5 1.209, C10 1.525, C11 1.497
O2: N8 1.225
O3: N8 1.209
C4: N8 1.561, C10 1.496, O12 1.178
O5: C1 1.209
N8: O2 1.225, O3 1.209, C4 1.561
C10: C1 1.525, C4 1.496, H7 1.090, H13 1.087
C11: C1 1.497, H6 1.090, H9 1.092, H14 1.085
O12: C4 1.178

Double bonds: C1=O5, O3=N8, C4=O12

SMILES: CC(=O)CC(=O)[N+](=O)[O-]

Atoms in the order of the SMILES: C11, C1, O5, C10, C4, O12, N8, O3, O2